Calculated electron affinities of radicals (gas phase, 298.15 K, machine-learned potential, ±0.4 kcal/mol)

| radical | anion | electron affinity (kcal/mol) |
| --- | --- | --- |
| CC([CH]C#N)=NO | CC([CH-]C#N)=NO | 49.7 |
| CC(CC#N)=N[O] | CC(CC#N)=N[O-] | 48.6 |